## Tautomeric equilibria (calculated, isolated molecules, 298.15 K, ±0.5 kcal/mol)

tautomer A: tautomer B; ΔH (A to B) (kcal/mol); ΔG (A to B) (kcal/mol)
C#CC1CCN(C=O)C(=O)C1: C#CC1C=C(O)N(C=O)CC1; 15.8; 16.3
C#CC1CCN(CO)C(=O)C1: C#CC1C=C(O)N(CO)CC1; 23.8; 23.8
C#CC1CCN(Cc2ccccc2)C(=O)C1: C#CC1C=C(O)N(Cc2ccccc2)CC1; 24.5; 24.4
C#CC1CCN(Cl)C(=O)C1: C#CC1C=C(O)N(Cl)CC1; 18.4; 18.6
C#CC1CCN(F)C(=O)C1: C#CC1C=C(O)N(F)CC1; 14.8; 14.6
C#CC1CCN(N)C(=O)C1: C#CC1C=C(O)N(N)CC1; 21.4; 22.5